Computed reaction thermochemistry (gas phase, 298.15 K, machine-learned potential, ±0.02 eV):

reaction: heat of reaction (eV)
C#CC(=N)Cc1ccccc1 + [H][H] = C#CC(N)Cc1ccccc1: -0.924
C#CCC(=N)Br + [H][H] = C=CCC(=N)Br: -1.835
C#CCC(=N)CC + ClCl = C#CCC(=N)CCCl + Cl: -1.237
C#CCC(=N)CCC + ClCl = C#CC(Cl)C(=N)CCC + Cl: -1.091
C#CCC(=N)O + [H][H] = C=CCC(=N)O: -1.759
C#CCC(=N)S + C = C#CCC + N=CS: 0.306